Computed electron affinities of radicals (gas phase, 298.15 K, ±1.9 kJ/mol)

radical: anion; electron affinity (kJ/mol)
- [O]C1CCN(C2CC2)C1: [O-]C1CCN(C2CC2)C1; 193
- [O]CCC1C2CC12: [O-]CCC1C2CC12; 188
- [O]C(=O)NCF: O=C([O-])NCF; 361
- O=C(O)[N]CF: O=C(O)[N-]CF; 307
- COCC([O])O: COCC([O-])O; 242
- COCN=C[CH]C=O: COCN=C[CH-]C=O; 245
- [CH2]C(=O)CC(O)C(C)O: [CH2-]C(=O)CC(O)C(C)O; 247
- CC(=O)[CH]C(O)C(C)O: CC(=O)[CH-]C(O)C(C)O; 241
- CC(=O)CC([O])C(C)O: CC(=O)CC([O-])C(C)O; 280
- CC(=O)CC(O)C(C)[O]: CC(=O)CC(O)C(C)[O-]; 272
- [NH]C1Cc2conc2C1: [NH-]C1Cc2conc2C1; 135
- CP(C)C1CCCC[N]1: CP(C)C1CCCC[N-]1; 112
- C[CH]S(=O)(=O)NCN: C[CH-]S(=O)(=O)NCN; 188
- CCS(=O)(=O)[N]CN: CCS(=O)(=O)[N-]CN; 298
- [NH]c1cocc1F: [NH-]c1cocc1F; 133